Bond dissociation enthalpies of COC(=O)C=CC(C)C (calculated, isolated molecules, 298.15 K, ±0.5 kcal/mol):

bond	radicals formed	bond dissociation enthalpy (kcal/mol)
C-C	C[CH]C=CC(=O)OC + [CH3] (methyl radical)	71.6
C-H	COC(=O)C=C[C](C)C + [H] (hydrogen atom)	80.2
C-O	[CH3] (methyl radical) + CC(C)C=CC([O])=O	87.4
C-H	[CH2]OC(=O)C=CC(C)C + [H] (hydrogen atom)	98.9
C-O	C[O] (methoxy radical) + CC(C)C=C[C]=O	99.5
C-C	[CH]=CC(=O)OC + C[CH]C (isopropyl radical)	101.7
C-H	[CH2]C(C)C=CC(=O)OC + [H] (hydrogen atom)	102.1
C-C	CO[C]=O + [CH]=CC(C)C	106.5
C-H	COC(=O)C=[C]C(C)C + [H] (hydrogen atom)	109.0
C-H	COC(=O)[C]=CC(C)C + [H] (hydrogen atom)	112.6